**Calculated electron affinities of radicals (gas phase, 298.15 K, from a machine-learned potential, ±2 kJ/mol)**

radical,anion,electron affinity (kJ/mol)
NC(=O)[C]1CC(C(F)(F)F)CO1,NC(=O)[C-]1CC(C(F)(F)F)CO1,126
COc1coc(F)c1[NH],COc1coc(F)c1[NH-],127
[CH2]C(=O)NCC1CCC1,[CH2-]C(=O)NCC1CCC1,150
CC(=O)C1CCCC[C]1C#N,CC(=O)C1CCCC[C-]1C#N,163
C#CCC[C](C#N)SC,C#CCC[C-](C#N)SC,177
CC(=O)[C]1CCCCC1C#N,CC(=O)[C-]1CCCCC1C#N,204
[CH2]C(=O)C1CCCCC1C#N,[CH2-]C(=O)C1CCCCC1C#N,226
[CH2]S(=O)(=O)C(=C)COC=CCC,C=C(COC=CCC)S([CH2-])(=O)=O,237
CC(=O)[N]CC1CCC1,CC(=O)[N-]CC1CCC1,258
[C]#CC1CCCC(OC)O1,[C-]#CC1CCCC(OC)O1,314
[NH]C(=O)C1CC(C(F)(F)F)CO1,[NH-]C(=O)C1CC(C(F)(F)F)CO1,321
[C]#CCCC(C#N)SC,[C-]#CCCC(C#N)SC,333